Distorted molecules, calculated positions (Å) and forces (eV/Å, ±0.009). Atoms in the order of the SMILES, hydrogens last

**CN(/C=C/C(N)=O)CC(N)=O**

Energy above the relaxed shape: 0.442 eV

C1: at (-2.539, -0.204, 0.811); force (1.220, 0.356, 0.392)
N2: at (-1.163, -0.024, 0.223); force (-7.161, -1.216, -4.730)
C3: at (-0.140, 0.023, 0.959); force (4.128, 0.228, 3.136)
C4: at (1.129, -0.233, 0.590); force (0.711, -0.031, 0.209)
C5: at (2.192, -0.042, 1.595); force (-0.265, -0.036, -0.274)
N6: at (3.451, -0.328, 1.152); force (0.124, 0.007, 0.034)
O7: at (1.989, 0.360, 2.730); force (0.024, 0.033, 0.123)
C8: at (-1.103, -0.636, -1.144); force (0.832, 0.406, 0.812)
C9: at (-0.379, 0.233, -2.168); force (0.060, -0.070, -0.028)
N10: at (-0.456, 1.566, -1.951); force (-0.031, -0.025, -0.006)
O11: at (0.160, -0.272, -3.134); force (-0.059, 0.045, 0.042)
H12: at (-3.327, 0.187, 0.170); force (0.325, 0.069, -0.188)
H13: at (-2.544, 0.351, 1.745); force (-0.145, -0.032, 0.089)
H14: at (-2.750, -1.255, 1.028); force (0.142, 0.057, -0.095)
H15: at (-0.311, 0.341, 1.980); force (0.158, -0.014, 0.136)
H16: at (1.396, -0.552, -0.408); force (-0.013, 0.003, 0.009)
H17: at (4.188, -0.331, 1.833); force (-0.014, -0.009, -0.011)
H18: at (3.592, -0.818, 0.289); force (-0.002, -0.005, -0.003)
H19: at (-0.566, -1.586, -1.095); force (-0.010, 0.033, -0.026)
H20: at (-2.095, -0.832, -1.552); force (-0.061, 0.160, 0.367)
H21: at (0.090, 2.163, -2.546); force (0.007, 0.008, 0.015)
H22: at (-0.724, 1.892, -1.040); force (0.032, 0.032, -0.001)

**CS(=O)(=O)/C=C/[C@@H]1C[C@H]1CO**

Energy above the relaxed shape: 9.195 eV

C1: at (0.610, 2.525, 2.604); force (-1.634, -2.392, 1.979)
S2: at (-0.825, 2.454, 1.248); force (-0.632, 1.845, 10.268)
O3: at (-0.416, 3.440, 0.328); force (-0.627, 1.205, -1.747)
O4: at (-2.081, 2.591, 2.257); force (3.962, -0.947, -4.821)
C5: at (-0.491, 0.881, 0.646); force (-5.461, 0.606, 25.779)
C6: at (-0.371, 0.885, -0.442); force (6.661, -1.790, -29.846)
C7: at (-0.109, -0.378, -1.310); force (-1.129, -0.905, -1.686)
C8: at (-1.284, -1.465, -1.333); force (1.567, 6.364, 13.129)
C9: at (-0.016, -1.881, -0.700); force (-1.335, 2.840, -6.252)
C10: at (0.722, -2.807, -1.506); force (5.849, -3.794, 11.635)
O11: at (2.315, -2.593, -1.182); force (-2.810, 2.110, -0.961)
H12: at (1.579, 2.420, 2.181); force (0.682, 0.077, -0.943)
H13: at (0.566, 3.466, 3.188); force (-0.424, -0.560, -0.566)
H14: at (0.571, 1.563, 3.422); force (-0.442, 2.658, -2.319)
H15: at (-0.739, 0.149, 1.403); force (0.283, -0.341, -0.221)
H16: at (-0.034, 1.810, -1.116); force (-1.525, -1.651, 1.738)
H17: at (0.249, -0.158, -2.437); force (-0.445, -0.708, 2.949)
H18: at (-2.210, -1.031, -0.583); force (2.691, -1.623, -1.918)
H19: at (-1.632, -1.643, -2.131); force (-4.076, -3.223, -10.825)
H20: at (-0.043, -1.874, 0.259); force (0.267, -0.387, 6.038)
H21: at (0.620, -2.616, -2.376); force (-1.212, 1.837, -11.097)
H22: at (0.620, -3.892, -1.211); force (-0.132, 1.313, -0.543)
H23: at (2.382, -1.573, -1.270); force (-0.079, -2.533, 0.232)

**CP(C)CC(=O)/C=C/C(=O)O**

Energy above the relaxed shape: 1.339 eV

C1: at (1.632, 0.479, 2.556); force (-1.817, 1.862, 2.635)
P2: at (-0.212, 0.589, 2.475); force (0.322, -1.872, -0.510)
C3: at (-0.434, 1.772, 1.106); force (-0.752, 0.155, 1.012)
C4: at (-0.484, -1.112, 1.544); force (1.931, 2.421, 0.025)
C5: at (0.262, -1.124, 0.209); force (-5.788, 0.219, 2.996)
O6: at (1.349, -1.507, 0.101); force (5.158, -1.301, -0.822)
C7: at (-0.623, -0.773, -0.874); force (0.998, 1.796, -6.407)
C8: at (-0.080, -0.698, -2.202); force (0.020, -1.578, 3.453)
C9: at (-0.913, -0.271, -3.351); force (2.401, -0.855, 1.438)
O10: at (-1.994, 0.139, -3.303); force (-4.973, 1.687, 1.037)
O11: at (-0.284, -0.365, -4.464); force (2.222, -0.468, -3.845)
H12: at (2.074, 0.358, 1.651); force (1.313, -0.630, -2.655)
H13: at (1.926, -0.261, 3.280); force (0.160, -0.307, 0.155)
H14: at (1.906, 1.476, 2.942); force (0.234, -0.387, 0.002)
H15: at (0.219, 1.617, 0.269); force (0.077, 0.008, -0.529)
H16: at (-0.199, 2.705, 1.614); force (-0.031, 0.374, -0.386)
H17: at (-1.517, 1.772, 0.872); force (0.719, 0.125, -0.251)
H18: at (-1.518, -1.148, 1.435); force (-1.721, -0.519, -0.264)
H19: at (-0.078, -1.811, 2.225); force (0.232, -0.927, 0.585)
H20: at (-1.628, -0.351, -0.852); force (0.172, -0.351, 0.791)
H21: at (0.944, -1.134, -2.376); force (-1.190, 0.795, 0.115)
H22: at (-0.816, -0.089, -5.253); force (0.315, -0.249, 1.425)

**COC/C=C/C=C/C=C/OC(F)(F)F**

Energy above the relaxed shape: 1.286 eV

C1: at (3.150, 2.247, -2.660); force (-0.022, 0.032, -0.010)
O2: at (3.788, 0.999, -2.819); force (-0.014, -0.052, 0.030)
C3: at (2.875, -0.082, -2.756); force (-0.087, 0.059, -0.052)
C4: at (2.328, -0.294, -1.381); force (-0.021, -0.072, 0.406)
C5: at (1.020, -0.277, -1.087); force (-0.291, 0.675, -3.595)
C6: at (0.345, -0.459, 0.081); force (8.611, -1.608, 6.289)
C7: at (-0.828, -0.478, 0.529); force (-5.964, 0.327, -0.064)
C8: at (-1.353, -0.688, 1.859); force (0.297, -0.032, 0.075)
C9: at (-2.660, -0.665, 2.121); force (0.046, 0.016, -0.067)
O10: at (-3.094, -0.873, 3.419); force (0.064, 0.005, -0.066)
C11: at (-4.428, -0.847, 3.599); force (-0.078, -0.034, 0.013)
F12: at (-5.052, -1.781, 2.877); force (0.031, 0.032, 0.021)
F13: at (-4.961, 0.327, 3.255); force (0.013, -0.006, 0.000)
F14: at (-4.671, -1.065, 4.875); force (0.016, 0.010, -0.036)
H15: at (3.915, 3.011, -2.762); force (0.002, -0.005, 0.007)
H16: at (2.388, 2.397, -3.431); force (-0.001, -0.004, -0.004)
H17: at (2.675, 2.340, -1.680); force (0.009, -0.005, 0.007)
H18: at (2.052, 0.074, -3.464); force (0.016, -0.003, 0.013)
H19: at (3.441, -0.955, -3.078); force (0.015, -0.025, 0.018)
H20: at (3.055, -0.464, -0.594); force (-0.005, -0.008, 0.056)
H21: at (0.303, -0.094, -1.881); force (0.254, 0.127, -0.732)
H22: at (1.201, -0.679, 1.039); force (-2.119, 0.560, -2.448)
H23: at (-1.540, -0.297, -0.269); force (-0.841, 0.022, 0.131)
H24: at (-0.660, -0.871, 2.670); force (0.051, -0.003, -0.001)
H25: at (-3.430, -0.491, 1.383); force (0.017, -0.006, 0.012)

**O/N=C(/Cc1cccs1)B(O)O**

Energy above the relaxed shape: 0.348 eV

O1: at (2.677, 2.537, 0.729); force (-0.003, -0.007, -0.004)
N2: at (1.343, 2.389, 0.448); force (-0.005, 0.007, 0.002)
C3: at (0.778, 1.255, 0.701); force (0.005, 0.020, 0.000)
C4: at (-0.699, 1.242, 0.363); force (0.168, 0.035, -0.232)
C5: at (-1.071, 0.158, -0.604); force (-0.051, -0.452, -0.560)
C6: at (-1.978, -0.855, -0.433); force (-0.270, -0.322, -0.023)
C7: at (-2.058, -1.730, -1.553); force (-0.664, -0.502, 0.506)
C8: at (-1.203, -1.365, -2.552); force (-2.150, -3.233, -0.835)
S9: at (-0.377, -0.078, -2.175); force (3.103, 4.608, 1.100)
B10: at (1.455, -0.046, 1.282); force (-0.015, -0.044, -0.006)
O11: at (2.707, 0.058, 1.821); force (0.009, 0.006, 0.008)
O12: at (0.856, -1.261, 1.282); force (0.042, 0.029, 0.021)
H13: at (3.005, 1.728, 1.156); force (0.006, 0.003, 0.003)
H14: at (-1.285, 1.086, 1.272); force (-0.017, -0.038, -0.032)
H15: at (-0.957, 2.224, -0.031); force (0.002, 0.015, 0.011)
H16: at (-2.576, -0.955, 0.462); force (-0.026, -0.044, -0.015)
H17: at (-2.713, -2.584, -1.611); force (-0.020, 0.014, 0.044)
H18: at (-1.054, -1.843, -3.506); force (-0.086, -0.088, 0.032)
H19: at (3.053, -0.786, 2.121); force (-0.002, 0.000, 0.000)
H20: at (0.027, -1.287, 0.794); force (-0.028, -0.005, -0.020)

**O=C=C(CBr)c1cccs1**

Energy above the relaxed shape: 0.238 eV

O1: at (3.400, -1.152, 0.073); force (-2.045, 1.110, -0.309)
C2: at (2.373, -0.615, -0.174); force (2.402, -1.308, 0.142)
C3: at (1.241, -0.041, -0.527); force (-1.106, -0.525, 2.206)
C4: at (1.184, 0.731, -1.743); force (-0.022, 0.349, -1.405)
Br5: at (0.205, -0.223, -3.192); force (-0.028, -0.096, -0.069)
C6: at (0.042, -0.153, 0.398); force (2.631, -0.381, -1.072)
C7: at (-1.194, 0.252, 0.079); force (-1.234, 0.234, 0.741)
C8: at (-2.086, 0.031, 1.177); force (-1.444, 0.367, -0.641)
C9: at (-1.501, -0.561, 2.238); force (-0.770, -0.606, 1.836)
S10: at (0.142, -0.862, 1.974); force (0.681, 0.167, -0.443)
H11: at (2.161, 0.913, -2.202); force (-0.361, 0.143, 0.319)
H12: at (0.582, 1.628, -1.645); force (0.284, 0.136, 0.107)
H13: at (-1.488, 0.690, -0.853); force (-0.005, 0.071, -0.249)
H14: at (-3.159, 0.272, 1.133); force (0.691, -0.100, 0.095)
H15: at (-1.933, -0.872, 3.222); force (0.329, 0.440, -1.258)

**CN(/C=C\CC(=O)O)C[S@@](C)=O**

Energy above the relaxed shape: 0.475 eV

C1: at (-0.696, 2.144, 1.750); force (0.771, 2.423, -0.721)
N2: at (-0.081, 1.392, 0.677); force (0.163, -0.421, -1.046)
C3: at (-0.698, 1.549, -0.589); force (0.049, 0.299, 1.413)
C4: at (-0.291, 1.143, -1.781); force (0.680, -0.195, -0.954)
C5: at (1.037, 0.474, -2.087); force (-2.501, -0.292, -2.029)
C6: at (0.827, -0.987, -2.258); force (0.633, -2.687, 2.171)
O7: at (1.173, -1.847, -1.409); force (-0.821, 1.976, -2.229)
O8: at (0.160, -1.338, -3.378); force (0.603, 1.799, 0.448)
C9: at (0.386, 0.077, 1.033); force (-0.390, 0.748, 1.641)
S10: at (-0.976, -1.146, 1.123); force (-0.925, 0.592, 1.321)
C11: at (0.078, -2.485, 1.675); force (-0.652, 0.680, 1.254)
O12: at (-1.828, -0.692, 2.308); force (0.908, -0.576, -1.268)
H13: at (-0.079, 2.100, 2.650); force (-0.061, -0.057, -0.197)
H14: at (-0.741, 3.247, 1.408); force (0.044, -1.662, 0.658)
H15: at (-1.669, 1.803, 1.969); force (-1.164, -0.357, 0.407)
H16: at (-1.606, 2.123, -0.567); force (-0.329, 0.152, 0.160)
H17: at (-0.930, 1.380, -2.625); force (0.116, -0.123, 0.149)
H18: at (1.746, 0.689, -1.392); force (1.885, 0.288, 2.175)
H19: at (1.402, 0.843, -3.027); force (0.081, 0.333, -0.593)
H20: at (0.092, -2.273, -3.352); force (-0.194, -1.499, 0.051)
H21: at (1.107, -0.303, 0.362); force (0.729, -0.423, -0.703)
H22: at (0.817, 0.153, 2.068); force (-0.365, -0.280, -0.876)
H23: at (0.725, -2.711, 0.877); force (1.032, -0.296, -0.867)
H24: at (-0.544, -3.329, 1.905); force (-0.367, -0.317, 0.007)
H25: at (0.572, -2.160, 2.600); force (0.073, -0.103, -0.371)

**C=C/C=C\N(C)CP(C)C**

Energy above the relaxed shape: 9.975 eV

C1: at (-0.312, 3.504, -2.719); force (-6.710, -9.356, -1.577)
C2: at (-0.499, 2.082, -2.073); force (6.298, 12.719, -1.450)
C3: at (0.730, 2.030, -1.284); force (-7.886, -5.969, -2.285)
C4: at (0.877, 0.855, -0.767); force (6.962, -7.351, 6.683)
N5: at (0.633, -0.848, -0.764); force (0.097, 10.131, -7.819)
C6: at (-0.393, -0.966, -1.873); force (2.625, -3.219, 3.314)
C7: at (0.762, -1.564, 0.308); force (-11.573, -4.807, -3.143)
P8: at (-0.912, -1.430, 1.453); force (0.348, -0.479, 1.084)
C9: at (-0.556, 0.245, 2.294); force (-2.899, -5.598, 4.788)
C10: at (-0.368, -2.721, 2.802); force (2.850, 8.304, 0.714)
H11: at (0.138, 4.271, -2.332); force (3.070, 3.694, 2.391)
H12: at (-1.091, 3.692, -3.466); force (0.471, 0.442, 0.034)
H13: at (-1.089, 1.379, -2.434); force (-2.400, -2.954, -1.302)
H14: at (1.478, 2.565, -1.005); force (3.723, 4.750, 0.863)
H15: at (1.897, 0.836, -0.087); force (-2.289, -0.150, -1.300)
H16: at (-0.368, -2.072, -1.741); force (-1.232, 0.367, -2.103)
H17: at (-1.266, -0.523, -1.569); force (-2.641, 0.380, 1.071)
H18: at (-0.134, -0.395, -2.734); force (1.139, -0.645, -0.902)
H19: at (1.368, -1.416, 0.942); force (9.087, 2.192, 7.748)
H20: at (0.574, -2.609, 0.048); force (0.807, -0.224, -0.024)
H21: at (-1.299, 0.261, 3.254); force (1.715, 0.555, -2.541)
H22: at (0.417, 0.234, 2.615); force (2.420, -0.038, 1.181)
H23: at (-0.625, 0.913, 1.596); force (-1.192, 4.234, -3.607)
H24: at (0.763, -2.447, 3.033); force (-2.028, 0.039, 0.100)
H25: at (-0.174, -3.555, 2.419); force (0.606, -7.185, -3.611)
H26: at (-0.858, -2.822, 3.703); force (-1.368, 0.168, 1.690)